Bond strengths, computed (gas phase, 298.15 K, some bonds left out, ±2 kJ/mol)

**N#CC(O)(Cc1ccc(N)cc1)C(F)(F)F**

bond: radicals formed | bond dissociation enthalpy (kJ/mol)
C-C: [C]#N + Nc1ccc(C[C](O)C(F)(F)F)cc1 | 457
C-O: N#C[C](Cc1ccc(N)cc1)C(F)(F)F + [OH] | 366
C-C: N#C[C](O)C(F)(F)F + [CH2]c1ccc(N)cc1 | 294
C-C: [CH2]C(O)(C#N)C(F)(F)F + Nc1cc[c]cc1 | 452
C-N: N#CC(O)(Cc1cc[c]cc1)C(F)(F)F + [NH2] | 441
C-C: N#C[C](O)Cc1ccc(N)cc1 + F[C](F)F | 344
C-F: N#CC(O)(Cc1ccc(N)cc1)[C](F)F + [F] | 530
O-H: N#CC([O])(Cc1ccc(N)cc1)C(F)(F)F + [H] | 462
C-H: N#CC(O)([CH]c1ccc(N)cc1)C(F)(F)F + [H] | 382
C-H: N#CC(O)(Cc1[c]cc(N)cc1)C(F)(F)F + [H] | 474
C-H: N#CC(O)(Cc1c[c]c(N)cc1)C(F)(F)F + [H] | 476
N-H: N#CC(O)(Cc1ccc([NH])cc1)C(F)(F)F + [H] | 387

**N#CC(O)(Cc1ccc(N)cc1)C1CCC1**

C-C: [C]#N + Nc1ccc(C[C](O)C2CCC2)cc1 | 478
C-O: N#C[C](Cc1ccc(N)cc1)C1CCC1 + [OH] | 360
C-C: N#C[C](O)C1CCC1 + [CH2]c1ccc(N)cc1 | 279
C-C: [CH2]C(O)(C#N)C1CCC1 + Nc1cc[c]cc1 | 451
C-N: N#CC(O)(Cc1cc[c]cc1)C1CCC1 + [NH2] | 438
C-C: N#C[C](O)Cc1ccc(N)cc1 + [CH]1CCC1 | 341
O-H: N#CC([O])(Cc1ccc(N)cc1)C1CCC1 + [H] | 453
C-H: N#CC(O)([CH]c1ccc(N)cc1)C1CCC1 + [H] | 381
C-H: N#CC(O)(Cc1[c]cc(N)cc1)C1CCC1 + [H] | 470
C-H: N#CC(O)(Cc1c[c]c(N)cc1)C1CCC1 + [H] | 474
N-H: N#CC(O)(Cc1ccc([NH])cc1)C1CCC1 + [H] | 383
C-H: N#CC(O)(Cc1ccc(N)cc1)[C]1CCC1 + [H] | 419
C-H: N#CC(O)(Cc1ccc(N)cc1)C1[CH]CC1 + [H] | 421
C-H: N#CC(O)(Cc1ccc(N)cc1)C1C[CH]C1 + [H] | 419

**N#CC(O)(Cc1ccccc1)C1CC1**

C-C: [C]#N + O[C](Cc1ccccc1)C1CC1 | 470
C-O: N#C[C](Cc1ccccc1)C1CC1 + [OH] | 353
C-C: N#C[C](O)C1CC1 + [CH2]c1ccccc1 | 274
C-C: [CH2]C(O)(C#N)C1CC1 + [c]1ccccc1 | 443
C-C: N#C[C](O)Cc1ccccc1 + [CH]1CC1 | 372
O-H: N#CC([O])(Cc1ccccc1)C1CC1 + [H] | 453
C-H: N#CC(O)([CH]c1ccccc1)C1CC1 + [H] | 388
C-H: N#CC(O)(Cc1[c]cccc1)C1CC1 + [H] | 471
C-H: N#CC(O)(Cc1c[c]ccc1)C1CC1 + [H] | 472
C-H: N#CC(O)(Cc1cc[c]cc1)C1CC1 + [H] | 473
C-H: N#CC(O)(Cc1ccccc1)[C]1CC1 + [H] | 453
C-H: N#CC(O)(Cc1ccccc1)C1[CH]C1 + [H] | 457

**N#CC(O)(Cc1ccco1)OC(F)(F)F**

C-C: [C]#N + O[C](Cc1ccco1)OC(F)(F)F | 459
C-O: N#C[C](Cc1ccco1)OC(F)(F)F + [OH] | 383
C-C: N#C[C](O)OC(F)(F)F + [CH2]c1ccco1 | 293
C-C: [CH2]C(O)(C#N)OC(F)(F)F + [c]1ccco1 | 485
C-O: N#C[C](O)Cc1ccco1 + [O]C(F)(F)F | 359
C-O: N#CC([O])(O)Cc1ccco1 + F[C](F)F | 430
C-F: N#CC(O)(Cc1ccco1)O[C](F)F + [F] | 534
O-H: N#CC([O])(Cc1ccco1)OC(F)(F)F + [H] | 464
C-H: N#CC(O)([CH]c1ccco1)OC(F)(F)F + [H] | 372
C-H: N#CC(O)(Cc1[c]cco1)OC(F)(F)F + [H] | 505
C-H: N#CC(O)(Cc1c[c]co1)OC(F)(F)F + [H] | 504
C-H: N#CC(O)(Cc1cc[c]o1)OC(F)(F)F + [H] | 505

**N#CC(O)(Cc1cccs1)[N+](=O)[O-]**

C-C: [C]#N + O=[N+]([O-])[C](O)Cc1cccs1 | 404
C-O: N#C[C](Cc1cccs1)[N+](=O)[O-] + [OH] | 372
C-C: N#C[C](O)[N+](=O)[O-] + [CH2]c1cccs1 | 262
C-C: [CH2]C(O)(C#N)[N+](=O)[O-] + [c]1cccs1 | 462
O-H: N#CC([O])(Cc1cccs1)[N+](=O)[O-] + [H] | 461
C-H: N#CC(O)([CH]c1cccs1)[N+](=O)[O-] + [H] | 370
C-H: N#CC(O)(Cc1[c]ccs1)[N+](=O)[O-] + [H] | 486
C-H: N#CC(O)(Cc1c[c]cs1)[N+](=O)[O-] + [H] | 486
C-H: N#CC(O)(Cc1cc[c]s1)[N+](=O)[O-] + [H] | 494
C-N: N#C[C](O)Cc1cccs1 + O=[N+][O-] | 189

**N#CC(O)(Cl)CCO**

C-C: [C]#N + OCC[C](O)Cl | 456
C-O: N#C[C](Cl)CCO + [OH] | 368
C-Cl: N#C[C](O)CCO + [Cl] | 290
C-C: N#C[C](O)Cl + [CH2]CO | 354
C-C: [CH2]C(O)(Cl)C#N + [CH2]O | 379
C-O: [CH2]CC(O)(Cl)C#N + [OH] | 404
O-H: N#CC([O])(Cl)CCO + [H] | 467
C-H: N#CC(O)(Cl)[CH]CO + [H] | 425
C-H: N#CC(O)(Cl)C[CH]O + [H] | 402
O-H: N#CC(O)(Cl)CC[O] + [H] | 448

**N#CC(O)(F)CN**

C-C: [C]#N + NC[C](O)F | 481
C-O: N#C[C](F)CN + [OH] | 409
C-F: N#C[C](O)CN + [F] | 440
C-C: N#C[C](O)F + [CH2]N | 354
C-N: [CH2]C(O)(F)C#N + [NH2] | 384
C-H: N#CC(O)(F)[CH]N + [H] | 399
N-H: N#CC(O)(F)C[NH] + [H] | 430

**N#CC(O)(F)Cc1ccccc1**

C-C: [C]#N + O[C](F)Cc1ccccc1 | 473
C-O: N#C[C](F)Cc1ccccc1 + [OH] | 398
C-F: N#C[C](O)Cc1ccccc1 + [F] | 441
C-C: N#C[C](O)F + [CH2]c1ccccc1 | 322
C-C: [CH2]C(O)(F)C#N + [c]1ccccc1 | 443
O-H: N#CC([O])(F)Cc1ccccc1 + [H] | 459
C-H: N#CC(O)(F)[CH]c1ccccc1 + [H] | 383
C-H: N#CC(O)(F)Cc1[c]cccc1 + [H] | 472
C-H: N#CC(O)(F)Cc1c[c]ccc1 + [H] | 473
C-H: N#CC(O)(F)Cc1cc[c]cc1 + [H] | 473